**Proton affinities (calculated, gas phase, 298.15 K, ±0.4 kcal/mol)**

FC(F)CC(=S)S

ion formed: atom, proton affinity (kcal/mol)
FC(F)CC(S)=[SH+]: S, 196.1
FC(F)CC(=S)[SH2+]: S, 174.5

CNC(=O)CF

CNC(=[OH+])CF: O, 204.4

N#CCC(=S)OCF

N#CCC(=[SH+])OCF: S, 188.4
[NH+]#CCC(=S)OCF: N, 185.6
N#CCC(=S)[OH+]CF: O, 163.5

COC(=O)CCC(=O)O

COC(=[OH+])CCC(=O)O: O, 210.5